Calculated positions (Å) and forces (kcal/mol/Å, ±0.2), distorted molecules. Atoms in the order of the SMILES, hydrogens last

# C=CCc1ccc(CF)[nH]1

Energy above the relaxed shape: 246.3 kcal/mol

atom  x (Å)   y (Å)   z (Å)   Fx (kcal/mol/Å)  Fy (kcal/mol/Å)  Fz (kcal/mol/Å)
C1    1.206   0.967   -2.892  24.5             -128.6           -198.5
C2    1.231   1.401   -1.825  -63.6            191.4            479.4
C3    1.687   0.796   -0.291  7.8              -102.4           -263.7
C4    0.738   0.156   0.440   40.5             50.3             113.7
C5    0.717   0.230   1.934   222.8            114.9            -156.1
C6    -0.293  -0.317  2.250   -415.7           -225.9           88.5
C7    -1.071  -0.731  1.042   -72.1            -43.4            44.8
C8    -2.628  -1.582  0.942   228.5            0.5              -409.6
F9    -2.342  -2.824  0.249   -14.2            15.1             42.7
N10   -0.332  -0.348  -0.034  -65.4            -47.2            12.9
H11   0.896   1.411   -3.664  -71.1            82.2             -130.6
H12   1.706   0.167   -3.120  67.2             -111.7           -28.0
H13   0.528   2.263   -1.424  34.7             -21.2            -39.1
H14   2.291   1.273   0.227   114.4            130.5            103.1
H15   2.440   0.050   -0.711  -11.4            -0.8             8.9
H16   1.334   0.729   2.588   45.2             23.8             15.6
H17   -1.034  -0.737  3.255   71.5             42.4             -56.4
H18   -2.745  -1.529  1.780   -93.5            -5.6             382.5
H19   -3.026  -1.063  0.145   -47.8            31.5             -11.1
H20   -0.482  -0.596  -0.997  -2.5             4.2              1.1

# C=CCC/N=C(\CCO)OC

Energy above the relaxed shape: 13.1 kcal/mol

atom  x (Å)   y (Å)   z (Å)   Fx (kcal/mol/Å)  Fy (kcal/mol/Å)  Fz (kcal/mol/Å)
C1    -0.354  -2.559  3.175   0.9              13.9             22.9
C2    0.304   -2.039  2.128   -45.7            -51.8            -4.6
C3    0.109   -2.534  0.721   -6.2             -44.1            8.5
C4    -0.382  -1.473  -0.208  -64.2            11.5             3.3
N5    0.547   -0.418  -0.328  20.2             41.2             -6.8
C6    0.170   0.722   -0.758  17.7             -7.8             -4.9
C7    -1.179  1.146   -1.178  -62.2            -51.2            1.3
C8    -1.374  2.497   -1.786  58.9             12.2             -1.6
O9    -1.054  3.508   -0.865  -3.2             18.9             12.1
O10   1.054   1.745   -0.938  14.6             -12.8            12.0
C11   2.401   1.436   -0.561  -5.3             -64.0            6.7
H12   -0.238  -2.146  4.203   1.7              -6.6             -22.4
H13   -1.082  -3.365  3.115   6.0              1.5              -7.4
H14   0.932   -1.238  2.258   34.0             40.1             7.2
H15   -0.608  -3.421  0.708   16.0             27.4             3.3
H16   1.046   -2.954  0.328   -0.3             6.4              1.8
H17   -0.596  -1.888  -1.199  1.5              -2.5             1.1
H18   -1.408  -1.083  0.180   32.7             -15.0            -11.3
H19   -1.866  0.987   -0.279  17.3             11.4             -23.0
H20   -1.603  0.388   -1.918  16.0             14.9             17.8
H21   -2.377  2.657   -2.056  -28.7            1.1              -8.9
H22   -0.716  2.619   -2.686  -14.9            -6.9             11.0
H23   -0.131  3.425   -0.599  -5.2             -4.7             -6.5
H24   2.488   1.140   0.506   -8.0             5.0              -14.7
H25   2.795   0.554   -1.157  -12.7            26.0             14.0
H26   2.979   2.282   -0.727  19.0             35.8             -10.8

# CC(=O)CC(=O)CS

Energy above the relaxed shape: 10.2 kcal/mol

atom  x (Å)   y (Å)   z (Å)   Fx (kcal/mol/Å)  Fy (kcal/mol/Å)  Fz (kcal/mol/Å)
C1    -1.335  -2.172  -0.158  35.2             6.7              -9.3
C2    -0.353  -1.147  -0.809  -127.3           26.2             90.4
O3    0.582   -1.444  -1.402  106.3            -32.7            -69.8
C4    -0.705  0.330   -0.493  58.7             -1.9             -9.6
C5    0.205   0.731   0.728   -17.5            -15.1            -87.7
O6    -0.224  0.689   1.812   -28.7            -1.2             84.4
C7    1.582   1.108   0.414   37.1             14.6             -19.8
S8    1.599   2.821   -0.256  -5.6             -1.5             16.4
H9    -0.967  -3.192  -0.347  -5.5             10.0             4.8
H10   -2.292  -2.017  -0.595  -20.0            -0.5             -10.7
H11   -1.449  -1.951  0.902   4.5              -1.8             1.3
H12   -1.714  0.487   -0.257  -30.0            2.3              10.2
H13   -0.403  0.919   -1.368  -3.6             -1.8             5.3
H14   2.010   0.500   -0.387  -5.6             0.3              -0.6
H15   2.253   1.043   1.260   -3.2             0.8              7.0
H16   1.110   3.387   0.883   5.1              -4.3             -12.2